# Reaction enthalpies from bond strengths (computed, gas phase, 298.15 K, bond dissociation enthalpies in kJ/mol, from a machine-learned potential, ±2 kJ/mol)

CC(=O)NC1CC(C=O)CCC1=O + methane (C) → acetone (CC(C)=O) + NC1CC(C=O)CCC1=O: ΔH 78.2 kJ/mol
  broken: C-N in CC(=O)NC1CC(C=O)CCC1=O 414.5, C-H in methane (C) 438.0
  formed: C-C in acetone (CC(C)=O) 352.2, N-H in NC1CC(C=O)CCC1=O 422.1